Conformers (calculated, isolated molecules, atoms numbered as in the SMILES, hydrogens last, machine-learned potential, ±0.4 kJ/mol)

O=C(Oc1ncc[nH]1)n1ncc2ccncc21

conformer: shape | energy above the lowest (kJ/mol)
1: O1-C2-O3-C4 0°; C2-O3-C4-N5 -180°; O1-C2-N9-N10 -180°; hydrogen bond N8-H···O1 2.04 Å | 0.00
2: O1-C2-O3-C4 -1°; C2-O3-C4-N5 180°; O1-C2-N9-N10 -1°; hydrogen bond N8-H···O1 2.05 Å | 1.50

C1CC[C@@H]2CN[C@@H]3CC[C@@H]3[C@H]2OC1

1: differs in other angles | 0.00
2: differs in other angles | 10.54
3: differs in other angles | 11.18
4: differs in other angles | 12.33
5: differs in other angles | 19.12

C1CC[C@@H]2CN[C@@H]3CC[C@H]3[C@@H]2OC1

1: differs in other angles | 0.00
2: differs in other angles | 7.54
3: C3 on C4 axial; C8 on C7 equatorial; C9 on C10 equatorial; O12 on C11 equatorial | 8.29
4: differs in other angles | 11.77
5: differs in other angles | 19.77

C1CC[C@@H]2CN[C@@H]3CC[C@H]3[C@H]2OC1

1: differs in other angles | 0.00
2: differs in other angles | 8.12
3: differs in other angles | 12.20
4: differs in other angles | 31.66

COC(=O)c1ccnc(CN)c1

1: C1-O2-C3-O4 0°; O2-C3-C5-C6 -1°; N8-C9-C10-N11 49°; C9-C10-N11-H20 63° | 0.00
2: C1-O2-C3-O4 0°; O2-C3-C5-C6 179°; N8-C9-C10-N11 49°; C9-C10-N11-H20 63° | 0.05
3: C1-O2-C3-O4 0°; O2-C3-C5-C6 179°; N8-C9-C10-N11 0°; C9-C10-N11-H20 57° | 2.31
4: C1-O2-C3-O4 0°; O2-C3-C5-C6 -180°; N8-C9-C10-N11 54°; C9-C10-N11-H20 -54° | 2.56

NC[C@@H]1CC[C@@H](N)C[C@@H]1C(F)(F)F

1: H14-N1-C2-C3 -64°; N1-C2-C3-C4 -54°; C5-C6-N7-H24 -175°; C8-C9-C10-F11 -51°; C2 on C3 axial; N7 on C6 axial; C10 on C9 equatorial | 0.00
2: H14-N1-C2-C3 -167°; N1-C2-C3-C4 -56°; C5-C6-N7-H24 -177°; C8-C9-C10-F11 66°; C2 on C3 axial; N7 on C6 axial; C10 on C9 equatorial | 1.18
3: H14-N1-C2-C3 -66°; N1-C2-C3-C4 -173°; C5-C6-N7-H24 -59°; C8-C9-C10-F11 -75°; C2 on C3 equatorial; N7 on C6 equatorial; C10 on C9 axial | 3.46
4: H14-N1-C2-C3 79°; N1-C2-C3-C4 -170°; C5-C6-N7-H24 -60°; C8-C9-C10-F11 165°; C2 on C3 equatorial; N7 on C6 equatorial; C10 on C9 axial | 4.26
5: H14-N1-C2-C3 -160°; N1-C2-C3-C4 68°; C5-C6-N7-H24 -175°; C8-C9-C10-F11 63°; C2 on C3 axial; N7 on C6 axial; C10 on C9 equatorial | 5.63